**Heats of reaction (computed, gas phase, 298.15 K, from a machine-learned potential, ±3 kJ/mol)**

reaction: reaction enthalpy (kJ/mol); ΔG (kJ/mol)
C=CC=CC=CF + 1,3-butadiene, C=CC=C ⇌ C=CC=CC1CC=CCC1F: -159; -98
C=CC=CC=CF + ethylene, C=C ⇌ C=CC1C=CC(F)CC1: -153; -95